Geometry and vibrations (computed, gas phase, Å, at the energy minimum):

Cl/C=C\Cc1ccncc1, C8H8ClN

Vibrational wavenumbers, cm⁻¹: 17, 20, 109, 179, 258, 341, 383, 414, 497, 557, 605, 678, 723, 752, 773, 820, 863, 886, 933, 952, 980, 1004, 1008, 1044, 1091, 1106, 1177, 1235, 1245, 1252, 1280, 1322, 1370, 1372, 1446, 1490, 1531, 1612, 1647, 1678, 3054, 3115, 3165, 3169, 3172, 3187, 3190, 3230
Zero-point energy: 370.5 kJ/mol
Entropy at 298.15 K (vibrations below 60 cm^-1 counted as 60): 397.5 J/(mol K)
Rotational constants (GHz): 2.972, 0.547, 0.491

18
Cl/C=C\Cc1ccncc1
Cl -0.1427 -0.0765 3.7711
C -0.1911 1.2962 2.7209
C 0.3677 1.3263 1.5148
C 1.1066 0.2078 0.8458
C 0.3517 -0.2737 -0.3668
C 0.6703 0.1551 -1.6500
C -0.0913 -0.2930 -2.7241
N -1.1262 -1.1260 -2.6047
C -1.4246 -1.5359 -1.3679
C -0.7288 -1.1419 -0.2333
H -0.7284 2.1308 3.1409
H 0.2450 2.2451 0.9534
H 1.2428 -0.6133 1.5473
H 2.0944 0.5582 0.5429
H 1.5009 0.8275 -1.8193
H 0.1428 0.0328 -3.7296
H -2.2638 -2.2142 -1.2833
H -1.0254 -1.5055 0.7419

O[C@@H](c1ccccc1)[C@@H]1CCCc2ccccc21, C17H18O

Vibrational wavenumbers, cm⁻¹: 37, 52, 75, 92, 113, 188, 209, 231, 246, 290, 315, 319, 366, 387, 413, 421, 442, 480, 505, 520, 572, 595, 625, 646, 685, 717, 729, 750, 765, 785, 809, 837, 851, 868, 884, 902, 922, 941, 968, 989, 995, 998, 1008, 1017, 1034, 1049, 1060, 1076, 1089, 1108, 1114, 1142, 1172, 1174, 1177, 1193, 1198, 1206, 1226, 1231, 1255, 1270, 1293, 1314, 1330, 1334, 1352, 1363, 1373, 1384, 1393, 1399, 1413, 1481, 1486, 1487, 1497, 1505, 1530, 1531, 1626, 1631, 1652, 1652, 3010, 3015, 3024, 3038, 3050, 3071, 3090, 3104, 3161, 3166, 3173, 3180, 3187, 3190, 3198, 3202, 3206, 3833
Zero-point energy: 809.0 kJ/mol
Entropy at 298.15 K (vibrations below 60 cm^-1 counted as 60): 502.1 J/(mol K)
Rotational constants (GHz): 0.650, 0.350, 0.323

36
O[C@@H](c1ccccc1)[C@@H]1CCCc2ccccc21
O -0.4626 -2.7308 -1.5660
C -0.7314 -1.5975 -0.7505
C -0.0401 -1.6826 0.5900
C -0.5167 -0.9261 1.6626
C 0.1354 -0.9519 2.8891
C 1.2661 -1.7448 3.0632
C 1.7352 -2.5140 2.0049
C 1.0855 -2.4830 0.7745
C -0.3318 -0.3726 -1.6018
C 1.1770 -0.2868 -1.8512
C 1.9223 0.5066 -0.7835
C 1.3795 1.9238 -0.7117
C -0.1217 1.9564 -0.5757
C -0.7358 3.0829 -0.0197
C -2.1148 3.1858 0.0726
C -2.9116 2.1518 -0.4122
C -2.3112 1.0279 -0.9577
C -0.9191 0.9027 -1.0326
H -0.6850 -3.5167 -1.0621
H -1.8081 -1.5283 -0.5672
H -1.3954 -0.3073 1.5311
H -0.2422 -0.3584 3.7101
H 1.7700 -1.7702 4.0191
H 2.6098 -3.1365 2.1342
H 1.4618 -3.0693 -0.0523
H -0.8219 -0.5619 -2.5608
H 1.3390 0.2015 -2.8159
H 1.5778 -1.2966 -1.9418
H 2.9873 0.5271 -1.0189
H 1.8197 0.0292 0.1908
H 1.8289 2.4707 0.1186
H 1.6546 2.4623 -1.6246
H -0.1113 3.8899 0.3435
H -2.5665 4.0659 0.5085
H -3.9893 2.2233 -0.3667
H -2.9331 0.2276 -1.3402

O[C@@H](c1ccccc1)[C@H]1CCCc2ccccc21, C17H18O

Vibrational wavenumbers, cm⁻¹: 33, 49, 60, 80, 104, 182, 199, 221, 256, 293, 313, 344, 352, 360, 411, 426, 450, 470, 522, 540, 570, 606, 614, 627, 656, 713, 734, 747, 769, 776, 827, 842, 863, 867, 890, 899, 929, 956, 967, 983, 991, 999, 1007, 1018, 1027, 1047, 1059, 1069, 1097, 1105, 1111, 1138, 1171, 1174, 1176, 1188, 1196, 1210, 1230, 1235, 1243, 1269, 1304, 1313, 1327, 1330, 1348, 1359, 1374, 1381, 1386, 1394, 1408, 1480, 1486, 1489, 1497, 1510, 1529, 1531, 1624, 1633, 1652, 1653, 3008, 3014, 3028, 3040, 3046, 3067, 3088, 3119, 3162, 3172, 3172, 3178, 3187, 3188, 3197, 3202, 3207, 3833
Zero-point energy: 808.5 kJ/mol
Entropy at 298.15 K (vibrations below 60 cm^-1 counted as 60): 507.1 J/(mol K)
Rotational constants (GHz): 0.644, 0.373, 0.267

36
O[C@@H](c1ccccc1)[C@H]1CCCc2ccccc21
O -0.8382 -1.1209 2.5849
C -0.2182 -0.4455 1.4936
C 1.0815 -1.1074 1.1111
C 2.2112 -0.3432 0.8329
C 3.3941 -0.9511 0.4247
C 3.4581 -2.3339 0.3004
C 2.3365 -3.1063 0.5907
C 1.1549 -2.4961 0.9937
C -1.2419 -0.4411 0.3411
C -2.5976 0.0877 0.8101
C -2.5315 1.5840 1.0831
C -2.2069 2.3384 -0.1989
C -1.1299 1.6876 -1.0364
C -0.5825 2.4101 -2.1008
C 0.3405 1.8401 -2.9637
C 0.7233 0.5147 -2.7788
C 0.1931 -0.2088 -1.7215
C -0.7216 0.3644 -0.8311
H -0.1625 -1.2817 3.2473
H -0.0025 0.5916 1.7715
H 2.1574 0.7348 0.9170
H 4.2622 -0.3460 0.2042
H 4.3764 -2.8086 -0.0145
H 2.3833 -4.1825 0.5005
H 0.2810 -3.0934 1.2183
H -1.3550 -1.4829 0.0282
H -3.3321 -0.0996 0.0217
H -2.9159 -0.4576 1.6953
H -1.7751 1.7873 1.8436
H -3.4797 1.9383 1.4880
H -1.9250 3.3705 0.0168
H -3.1115 2.3914 -0.8131
H -0.9008 3.4343 -2.2541
H 0.7493 2.4190 -3.7800
H 1.4304 0.0502 -3.4516
H 0.4952 -1.2378 -1.5742

CC(=O)CCNC(=O)[C@@H](N)c1ccc(F)cc1, C12H15FN2O2

Vibrational wavenumbers, cm⁻¹: 19, 28, 32, 46, 54, 87, 107, 132, 156, 194, 213, 255, 278, 304, 338, 370, 382, 421, 425, 455, 467, 488, 526, 577, 605, 612, 638, 658, 711, 740, 767, 812, 833, 844, 849, 866, 881, 928, 958, 965, 982, 985, 1024, 1035, 1095, 1111, 1116, 1133, 1172, 1177, 1201, 1226, 1234, 1264, 1277, 1319, 1322, 1327, 1350, 1380, 1389, 1409, 1410, 1450, 1454, 1474, 1477, 1487, 1549, 1561, 1644, 1654, 1660, 1733, 1769, 3031, 3036, 3045, 3077, 3086, 3116, 3137, 3164, 3192, 3198, 3215, 3217, 3502, 3588, 3617
Zero-point energy: 682.4 kJ/mol
Entropy at 298.15 K (vibrations below 60 cm^-1 counted as 60): 554.9 J/(mol K)
Rotational constants (GHz): 1.280, 0.185, 0.182

32
CC(=O)CCNC(=O)[C@@H](N)c1ccc(F)cc1
C 1.5529 4.0349 -2.5798
C 0.7651 3.4609 -1.4318
O 1.1067 3.6206 -0.2785
C -0.4671 2.6628 -1.7926
C -1.1039 1.9870 -0.5912
N -0.2387 0.9836 -0.0100
C -0.0800 -0.2168 -0.5945
O -0.6590 -0.5603 -1.6152
C 0.8611 -1.1806 0.1347
N 1.8013 -0.4526 0.9822
C 0.0147 -2.1303 0.9532
C -0.5531 -3.2435 0.3347
C -1.3714 -4.1128 1.0443
C -1.6092 -3.8497 2.3814
F -2.3956 -4.6888 3.0773
C -1.0668 -2.7548 3.0259
C -0.2538 -1.8901 2.2992
H 0.8927 4.5250 -3.2944
H 2.0502 3.2205 -3.1086
H 2.2965 4.7335 -2.2098
H -1.1783 3.3414 -2.2728
H -0.2054 1.9151 -2.5447
H -1.3269 2.7212 0.1788
H -2.0283 1.5016 -0.8981
H 0.3607 1.2097 0.7665
H 1.3419 -1.7577 -0.6594
H 2.4880 0.0254 0.4131
H 2.3035 -1.1011 1.5744
H -0.3638 -3.4204 -0.7151
H -1.8191 -4.9779 0.5787
H -1.2834 -2.5852 4.0701
H 0.1685 -1.0205 2.7822